# Deprotonation enthalpies, calculated (isolated molecules, 298.15 K, ±0.02 eV)

## CS(=O)(=O)N1CCOC(C(N)=O)C1

ion formed,atom,deprotonation enthalpy (eV)
CS(=O)(=O)N1CCOC(C([NH-])=O)C1,N,15.404
CS(=O)(=O)N1CCO[C-](C(N)=O)C1,C,15.575
[CH2-]S(=O)(=O)N1CCOC(C(N)=O)C1,C,15.635

## O=C1CCC(O)CC1O

ion formed,atom,deprotonation enthalpy (eV)
O=C1CCC(O)CC1[O-],O,15.250
O=C1CCC([O-])CC1O,O,15.285
O=C1[CH-]CC(O)CC1O,C,15.480
O=C1CCC(O)C[C-]1O,C,15.583